Calculated electron affinities of radicals (gas phase, 298.15 K, machine-learned potential, ±1.9 kJ/mol)

| radical | anion | electron affinity (kJ/mol) |
| --- | --- | --- |
| CC#CCC(Br)C[NH] | CC#CCC(Br)C[NH-] | 137.5 |
| [CH2]C(=O)C(C)CN | [CH2-]C(=O)C(C)CN | 198.5 |
| C[C](CN)C(C)=O | CC(=O)[C-](C)CN | 152.2 |
| CC(=O)C(C)C[NH] | CC(=O)C(C)C[NH-] | 118.0 |
| [CH2]C(=O)NC(C)CN | [CH2-]C(=O)NC(C)CN | 160.8 |
| CC(=O)[N]C(C)CN | CC(=O)[N-]C(C)CN | 274.6 |
| CC(=O)NC(C)C[NH] | CC(=O)NC(C)C[NH-] | 142.3 |